# Reaction enthalpies from bond strengths (calculated, gas phase, 298.15 K, bond dissociation enthalpies in kJ/mol, ±3 kJ/mol)

CC(=O)CC(=O)Nc1cccc(N(C)C)c1 + CCl (chloromethane) → C (methane) + CN(C)c1cccc(NC(=O)CC(=O)CCl)c1: ΔH 2 kJ/mol
  broken: H-C in CC(=O)CC(=O)Nc1cccc(N(C)C)c1 402, C-Cl in CCl (chloromethane) 350
  formed: H-C in C (methane) 438, C-Cl in CN(C)c1cccc(NC(=O)CC(=O)CCl)c1 312

CC(=O)NCC(=O)Nc1cccc(Br)c1 + O (water) → CC(=O)NCC(=O)O + Nc1cccc(Br)c1: ΔH 18 kJ/mol
  broken: C-N in CC(=O)NCC(=O)Nc1cccc(Br)c1 369, O-H in O (water) 496
  formed: C-O in CC(=O)NCC(=O)O 463, N-H in Nc1cccc(Br)c1 384